Bonds broken and formed (calculated, isolated molecules, 298.15 K, bond dissociation enthalpies in kJ/mol, from a machine-learned potential, ±3 kJ/mol)

N#Cc1ccc(C2CCC([SiH3])C2)cc1 + [H][H] -> [SiH3]C1CCCC1 + N#Cc1ccccc1
Broken: C-C in N#Cc1ccc(C2CCC([SiH3])C2)cc1 419.7, H-H in [H][H] 435.4
Formed: C-H in [SiH3]C1CCCC1 402.9, C-H in N#Cc1ccccc1 473.4
ΔH = 855.1 - 876.3 = -21.2 kJ/mol

CC(=O)OCC(=O)N(C)CC(F)(F)F + OO -> CN(CC(F)(F)F)C(=O)CO + CC(=O)OO
Broken: C-O in CC(=O)OCC(=O)N(C)CC(F)(F)F 348.6, O-O in OO 209.5
Formed: C-O in CN(CC(F)(F)F)C(=O)CO 388.0, O-O in CC(=O)OO 191.6
ΔH = 558.1 - 579.6 = -21.5 kJ/mol